Isomers of C17H22N4O (computed, isolated molecules, 298.15 K, machine-learned potential, ±1.3 kJ/mol)

isomer                                               enthalpy above the lowest of these (kJ/mol)
N[C@@H](CNc1ccc2c(c1)[C@@H]1NCC[C@H]21)c1[nH]ccc1CO  0.0
N[C@@H](CNc1ccc2c(c1)[C@H]1NCC[C@@H]21)c1[nH]ccc1CO  5.2
N[C@@H](CNc1ccc2c(c1)[C@H]1NCC[C@H]21)c1[nH]ccc1CO   155.0